Bond lengths and angles (calculated, isolated molecules, atoms numbered as in the SMILES, hydrogens last)

**CC(=O)OCC(=O)CCC#N**

bond	length (Å)
C1-C2	1.495
C2=O3	1.203
C2-O4	1.354
O4-C5	1.414
C5-C6	1.519
C6=O7	1.206
C6-C8	1.509
C8-C9	1.524
C9-C10	1.462
C10#N11	1.156

angle	value (degrees)
C1-C2-O3	126.4
C1-C2-O4	111.1
O3-C2-O4	122.5
C2-O4-C5	113.4
O4-C5-C6	111.7
C5-C6-O7	122.0
C5-C6-C8	115.2
O7-C6-C8	122.8
C6-C8-C9	111.4
C8-C9-C10	111.1
C9-C10-N11	178.4

**CC(=O)OCC(=O)CN[N+](=O)[O-]**

bond	length (Å)
C1-C2	1.494
C2=O3	1.204
C2-O4	1.352
O4-C5	1.415
C5-C6	1.515
C6=O7	1.204
C6-C8	1.519
C8-N9	1.443
N9-N10	1.395
N10=O11	1.213
N10-O12	1.218

angle	value (degrees)
C1-C2-O3	126.4
C1-C2-O4	111.3
O3-C2-O4	122.3
C2-O4-C5	113.1
O4-C5-C6	111.8
C5-C6-O7	122.9
C5-C6-C8	115.5
O7-C6-C8	121.5
C6-C8-N9	113.0
C8-N9-N10	114.0
N9-N10-O11	116.0
N9-N10-O12	116.9
O11-N10-O12	127.0

**CC(=O)OCC(=O)CO**

bond	length (Å)
C1-C2	1.495
C2=O3	1.203
C2-O4	1.354
O4-C5	1.415
C5-C6	1.514
C6=O7	1.208
C6-C8	1.509
C8-O9	1.396

angle	value (degrees)
C1-C2-O3	126.4
C1-C2-O4	111.1
O3-C2-O4	122.5
C2-O4-C5	113.5
O4-C5-C6	111.9
C5-C6-O7	122.6
C5-C6-C8	116.6
O7-C6-C8	120.7
C6-C8-O9	111.3

**CC(=O)OCC(=O)COC(F)(F)F**

bond	length (Å)
C1-C2	1.495
C2=O3	1.202
C2-O4	1.355
O4-C5	1.412
C5-C6	1.516
C6=O7	1.203
C6-C8	1.513
C8-O9	1.432
O9-C10	1.342
C10-F11	1.335
C10-F12	1.318
C10-F13	1.336

angle	value (degrees)
C1-C2-O3	126.3
C1-C2-O4	111.0
O3-C2-O4	122.7
C2-O4-C5	113.9
O4-C5-C6	110.9
C5-C6-O7	123.1
C5-C6-C8	116.9
O7-C6-C8	120.0
C6-C8-O9	108.4
C8-O9-C10	115.0
O9-C10-F11	112.3
O9-C10-F12	108.2
O9-C10-F13	112.3
F11-C10-F12	108.7